One bond to hydrogen stretched or pressed, calculated positions (Å) and forces (kJ/mol/Å, ±0.9). Atoms in the order of the SMILES, hydrogens last

molecule                 bond    relaxed length (Å)  length (Å)  force on H, away from its neighbour (kJ/mol/Å)  energy above the relaxed shape (kJ/mol)
CCO/C=C/OC(F)(F)F        C4–H16  1.079               1.294       -410.9                                          53.9
CC(=O)Oc1ccc(C2CC2)o1    C1–H13  1.084               1.409       -457.2                                          100.2
C#CCC1=CCC[C@@H]1[SiH3]  C6–H15  1.089               1.417       -421.2                                          94.0

**CCO/C=C/OC(F)(F)F**

atom  x (Å)   y (Å)   z (Å)   Fx (kJ/mol/Å)  Fy (kJ/mol/Å)  Fz (kJ/mol/Å)
C1    1.358   1.627   -2.348  -1.6           -1.0           0.1
C2    0.795   0.911   -1.147  5.7            3.6            5.2
O3    -0.280  0.094   -1.592  -21.1          -18.4          0.2
C4    -0.903  -0.628  -0.638  -268.8         -196.7         -150.4
C5    -0.611  -0.643  0.661   -22.3          -17.8          -3.3
O6    -1.394  -1.467  1.475   2.3            1.8            0.2
C7    -1.059  -1.472  2.772   1.4            0.1            -3.0
F8    -1.877  -2.290  3.403   -1.6           -1.3           2.1
F9    -1.154  -0.260  3.329   0.1            0.8            0.8
F10   0.196   -1.885  2.974   0.4            0.2            0.1
H11   1.720   0.912   -3.082  0.4            -0.7           -0.2
H12   2.186   2.266   -2.045  0.1            -0.3           0.6
H13   0.595   2.246   -2.814  -0.9           0.7            -0.4
H14   0.421   1.620   -0.402  0.3            -0.7           -0.8
H15   1.551   0.280   -0.671  -1.0           0.4            -0.6
H16   -1.869  -1.350  -1.108  306.1          227.9          152.5
H17   0.167   -0.082  1.151   0.7            1.2            -3.3

**CC(=O)Oc1ccc(C2CC2)o1**

atom  x (Å)   y (Å)   z (Å)   Fx (kJ/mol/Å)  Fy (kJ/mol/Å)  Fz (kJ/mol/Å)
C1    -0.641  -4.210  -0.197  -119.7         -299.3         196.4
C2    -0.940  -2.960  0.571   -15.6          -21.6          24.3
O3    -1.590  -2.876  1.572   -0.5           7.8            0.9
O4    -0.363  -1.893  -0.054  2.9            -9.8           -4.8
C5    -0.517  -0.648  0.466   0.2            2.6            -0.2
C6    -1.201  -0.073  1.482   1.5            0.2            -0.7
C7    -0.865  1.324   1.396   0.6            1.3            -0.9
C8    -0.018  1.471   0.350   -3.0           -1.6           3.8
C9    0.669   2.621   -0.237  0.4            3.0            0.5
C10   0.904   2.691   -1.724  1.2            -1.2           -0.5
C11   2.061   2.470   -0.795  1.2            -3.0           -0.8
O12   0.206   0.251   -0.236  0.9            -1.5           -2.5
H13   -1.094  -5.324  0.538   145.9          362.2          -237.9
H14   -1.150  -4.171  -1.158  -11.3          -20.1          8.5
H15   0.425   -4.285  -0.388  -1.4           -20.6          12.4
H16   -1.840  -0.568  2.184   -0.9           -0.8           0.9
H17   -1.214  2.112   2.039   -0.5           0.0            0.7
H18   0.443   3.550   0.266   -0.1           -0.7           -0.3
H19   0.570   1.846   -2.307  -0.2           0.6            0.5
H20   0.805   3.654   -2.199  -0.3           -0.1           0.0
H21   2.489   1.479   -0.764  -1.1           2.4            -0.2
H22   2.753   3.282   -0.635  -0.2           0.1            0.1

**C#CCC1=CCC[C@@H]1[SiH3]**

atom  x (Å)   y (Å)   z (Å)   Fx (kJ/mol/Å)  Fy (kJ/mol/Å)  Fz (kJ/mol/Å)
C1    -0.030  -1.235  3.757   -0.3           0.1            1.0
C2    0.226   -1.324  2.583   0.9            0.0            -2.4
C3    0.538   -1.420  1.160   -7.4           -1.0           2.2
C4    0.292   -0.153  0.393   4.4            1.6            -6.4
C5    -0.174  1.009   0.859   6.0            28.9           6.3
C6    -0.296  2.035   -0.235  116.6          294.8          98.4
C7    0.559   1.432   -1.364  8.7            21.8           3.2
C8    0.542   -0.093  -1.097  -2.3           0.4            6.3
Si9   -0.834  -0.940  -2.060  -2.8           -2.1           -2.1
H10   -0.254  -1.165  4.793   -0.1           0.0            -0.7
H11   1.585   -1.709  1.042   1.8            0.4            -0.9
H12   -0.046  -2.234  0.719   1.3            1.4            0.8
H13   -0.464  1.180   1.886   -1.1           -0.1           -1.4
H14   -1.341  2.145   -0.540  13.5           31.6           10.4
H15   0.159   3.319   0.154   -140.4         -380.0         -115.4
H16   1.584   1.793   -1.269  -1.4           -2.1           -2.0
H17   0.203   1.707   -2.357  -1.1           2.2            1.6
H18   1.492   -0.563  -1.366  1.4            0.9            -0.4
H19   -1.012  -2.341  -1.623  0.6            0.7            0.1
H20   -2.100  -0.210  -1.837  1.2            0.4            0.3
H21   -0.525  -0.933  -3.505  0.3            0.2            1.1